Calculated bond strengths (isolated molecules, 298.15 K, from a machine-learned potential, ±0.4 kcal/mol)

CS(=O)CS(C)(=O)=O:

bond: radicals formed | bond dissociation enthalpy (kcal/mol)
C-H: [CH2]S(=O)(=O)CS(C)=O + [H] (hydrogen atom) | 104.5
C-H: [CH2]S(=O)CS(C)(=O)=O + [H] (hydrogen atom) | 102.2
C-H: CS(=O)[CH]S(C)(=O)=O + [H] (hydrogen atom) | 100.3
C-S: CS(=O)C[S](=O)=O + [CH3] (methyl radical) | 74.2
C-S: [CH2]S(C)=O + C[S](=O)=O | 69.4
C-S: [CH3] (methyl radical) + CS(=O)(=O)C[S]=O | 55.2
C-S: C[S]=O + [CH2]S(C)(=O)=O | 54.6

CS(=O)CS(C)=O:

C-H: [CH2]S(=O)CS(C)=O + [H] (hydrogen atom) | 101.1
C-H: CS(=O)[CH]S(C)=O + [H] (hydrogen atom) | 97.7
C-S: [CH3] (methyl radical) + CS(=O)C[S]=O | 54.5
C-S: C[S]=O + [CH2]S(C)=O | 51.7

CS(=O)C[SiH3]:

C-H: [CH2]S(=O)C[SiH3] + [H] (hydrogen atom) | 101.0
C-H: CS(=O)[CH][SiH3] + [H] (hydrogen atom) | 96.0
Si-H: CS(=O)C[SiH2] + [H] (hydrogen atom) | 92.3
C-Si: [CH2]S(C)=O + [SiH3] | 87.0
C-S: [CH3] (methyl radical) + O=[S]C[SiH3] | 54.1
C-S: C[S]=O + [CH2][SiH3] | 52.4

CS(=O)C[Si](C)(C)C:

C-H: [CH2][Si](C)(C)CS(C)=O + [H] (hydrogen atom) | 101.4
C-H: [CH2]S(=O)C[Si](C)(C)C + [H] (hydrogen atom) | 100.9
C-H: CS(=O)[CH][Si](C)(C)C + [H] (hydrogen atom) | 95.7
C-Si: [CH2]S(C)=O + C[Si](C)C | 93.3
C-Si: C[Si](C)CS(C)=O + [CH3] (methyl radical) | 92.5
C-S: C[S]=O + [CH2][Si](C)(C)C | 54.4
C-S: [CH3] (methyl radical) + C[Si](C)(C)C[S]=O | 53.9

CS(C)=O (dimethyl sulfoxide):

C-H: [CH2]S(C)=O + [H] (hydrogen atom) | 101.5
C-S: [CH3] (methyl radical) + C[S]=O | 54.2

C#CCCSCBr:

C-H: [C]#CCCSCBr + [H] (hydrogen atom) | 133.5
C-C: [C]#C + [CH2]CSCBr | 123.2
C-H: C#CC[CH]SCBr + [H] (hydrogen atom) | 94.5
C-H: C#CCCS[CH]Br + [H] (hydrogen atom) | 92.7
C-H: C#C[CH]CSCBr + [H] (hydrogen atom) | 87.1
C-S: C#CC[CH2] + [S]CBr | 75.9
C-S: C#CCC[S] + [CH2]Br | 72.7
C-C: C#C[CH2] + [CH2]SCBr | 72.0
C-Br: C#CCCS[CH2] + [Br] (bromine atom) | 62.2

C#CCCSCC#CC:

C-H: [C]#CCCSCC#CC + [H] (hydrogen atom) | 133.3
C-C: [C]#CCSCCC#C + [CH3] (methyl radical) | 126.1
C-C: [C]#C + [CH2]CSCC#CC | 123.8
C-C: C#CCCS[CH2] + [C]#CC | 116.0
C-H: C#CC[CH]SCC#CC + [H] (hydrogen atom) | 94.7
C-H: C#CCCSCC#C[CH2] + [H] (hydrogen atom) | 90.9
C-H: C#C[CH]CSCC#CC + [H] (hydrogen atom) | 87.7
C-H: C#CCCS[CH]C#CC + [H] (hydrogen atom) | 81.9
C-S: C#CC[CH2] + CC#CC[S] | 75.9
C-C: C#C[CH2] + [CH2]SCC#CC | 71.9
C-S: C#CCC[S] + [CH2]C#CC | 61.8

C#CCSCBr:

C-H: [C]#CCSCBr + [H] (hydrogen atom) | 133.6
C-C: [C]#C + [CH2]SCBr | 118.0
C-H: C#CCS[CH]Br + [H] (hydrogen atom) | 94.9
C-H: C#C[CH]SCBr + [H] (hydrogen atom) | 84.8
C-S: C#CC[S] + [CH2]Br | 74.8
C-Br: C#CCS[CH2] + [Br] (bromine atom) | 63.8
C-S: C#C[CH2] + [S]CBr | 63.7